Reaction enthalpies from bond strengths, computed (isolated molecules, 298.15 K, bond dissociation enthalpies in kJ/mol, ±2 kJ/mol):

Cc1cnc(S)nc1 + ammonia (N) -> NS + Cc1cncnc1; broken S-C in Cc1cnc(S)nc1 365, N-H in ammonia (N) 449; formed S-N in NS 279, C-H in Cc1cncnc1 457; ΔH 814 - 736 = 78 kJ/mol